Geometry (computed, gas phase, Å, at the energy minimum)

c1cc(C[C@H]2CO2)cc([C@@H]2CO2)c1, C11H12O2

25
C11H12O2
C 0.5539 -2.2254 -0.7199
C -0.1556 -1.1549 -1.2461
C -0.0422 0.1153 -0.6731
C -0.8043 1.2798 -1.2525
C -2.2900 1.0510 -1.2598
C -3.1442 1.6292 -2.2937
O -2.7973 0.2410 -2.3258
C 0.7812 0.2855 0.4345
C 1.4914 -0.7882 0.9712
C 2.3454 -0.6078 2.1713
C 1.8569 0.0923 3.3636
O 2.7738 0.7225 2.4700
C 1.3820 -2.0437 0.3837
H 0.4692 -3.2023 -1.1746
H -0.7994 -1.2940 -2.1038
H -0.4864 1.4637 -2.2809
H -0.5883 2.1807 -0.6752
H -2.7387 0.8244 -0.2981
H -4.1853 1.8333 -2.0816
H -2.6898 2.2283 -3.0730
H 0.8977 1.2652 0.8810
H 3.1137 -1.3598 2.3136
H 0.8520 0.4965 3.3454
H 2.2615 -0.1558 4.3366
H 1.9429 -2.8771 0.7871

Rotational constants (GHz): 1.755, 0.406, 0.347

CCCN(CF)[C@]1(NC)C[C@H](NC)[C@H](C(=O)OC)C[C@]1(O)F, C14H27F2N3O3

49
C14H27F2N3O3
C 3.0109 -2.1134 2.7736
C 1.9053 -2.4203 1.7741
C 0.7117 -1.4966 1.9678
N -0.3887 -1.8024 1.0436
C -1.2592 -2.7775 1.4821
F -2.2917 -2.2596 2.3787
C -0.7702 -0.8737 -0.0506
N -1.6452 -1.4923 -1.0206
C -3.0830 -1.6846 -0.8575
C 0.5069 -0.4900 -0.8134
C 0.2704 0.5487 -1.9051
N 1.5096 0.7465 -2.6399
C 1.3653 1.5716 -3.8269
C -0.3882 1.8157 -1.3288
C 0.5456 2.6268 -0.4526
O 1.7035 2.3744 -0.2198
O -0.0680 3.7216 0.0156
C 0.7315 4.5242 0.8907
C -1.6848 1.4451 -0.6013
C -1.4448 0.4202 0.4866
O -2.6044 0.2160 1.1756
F -0.5148 1.0035 1.3717
H 2.6605 -2.2452 3.7976
H 3.3513 -1.0828 2.6698
H 3.8700 -2.7654 2.6272
H 1.5850 -3.4600 1.8772
H 2.2744 -2.3065 0.7535
H 1.0210 -0.4658 1.8417
H 0.3419 -1.5728 2.9941
H -1.8190 -3.2457 0.6830
H -0.7434 -3.5130 2.0918
H -1.1939 -2.3100 -1.4004
H -3.6126 -0.7419 -0.9677
H -3.4040 -2.3427 -1.6631
H -3.4013 -2.1212 0.0910
H 0.9018 -1.3950 -1.2782
H 1.2653 -0.1137 -0.1301
H -0.4538 0.1311 -2.6087
H 2.1884 1.1622 -2.0151
H 0.6479 1.1055 -4.5029
H 1.0286 2.5986 -3.6342
H 2.3218 1.6267 -4.3424
H -0.6613 2.4832 -2.1502
H 1.6195 4.8796 0.3750
H 1.0293 3.9423 1.7591
H 0.0983 5.3534 1.1835
H -2.1400 2.3170 -0.1360
H -2.3886 1.0289 -1.3200
H -2.5045 -0.5507 1.7606

Rotational constants (GHz): 0.357, 0.217, 0.202